Dissociation curves of COCS and F, O···H (computed, gas phase, molecules kept rigid in the shapes that they have in contact, zero with the same shapes far apart, ±0.004 eV):

| distance (Å) | energy (eV) |
| --- | --- |
| 1.26 | -0.029 |
| 1.46 | -0.376 |
| 1.66 | -0.446 |
| 1.86 | -0.411 |
| 2.06 | -0.346 |
| 2.36 | -0.248 |
| 2.66 | -0.172 |
| 3.16 | -0.092 |
| 3.66 | -0.051 |
| 4.66 | -0.017 |
| 5.66 | -0.007 |
| 7.66 | -0.002 |